Effects of one substituent, computed (isolated molecules, 298.15 K, from a machine-learned potential, ±0.5 kcal/mol)

Addition of hydrogen cyanide to the carbonyl group with C#N

| substituent | molecule | product | reaction enthalpy (kcal/mol) |
| --- | --- | --- | --- |
| propynyl | CC#CC(O)C(=O)CCOC | CC#CC(O)C(O)(C#N)CCOC | -13.2 |
| H | COCCC(=O)CO | COCCC(O)(C#N)CO | -13.4 |
| 2-furyl | COCCC(=O)C(O)c1ccco1 | COCCC(O)(C#N)C(O)c1ccco1 | -12.4 |
| fluoromethyl | COCCC(=O)C(O)CF | COCCC(O)(C#N)C(O)CF | -12.9 |
| 2-hydroxyethyl | COCCC(=O)C(O)CCO | COCCC(O)(C#N)C(O)CCO | -10.1 |

Bond dissociation enthalpy

| substituent | molecule | product | bond dissociation enthalpy (kcal/mol) |
| --- | --- | --- | --- |
| nitroamino | CNC(=O)CN[N+](=O)[O-] | [CH3] + [NH]C(=O)CN[N+](=O)[O-] | 96.7 |
| cyclobutyl | CNC(=O)CC1CCC1 | [CH3] + [NH]C(=O)CC1CCC1 | 94.2 |
| phenoxy | CNC(=O)COc1ccccc1 | [CH3] + [NH]C(=O)COc1ccccc1 | 98.5 |
| silyl | CNC(=O)C[SiH3] | [CH3] + [NH]C(=O)C[SiH3] | 94.1 |
| acetyl | CNC(=O)CC(C)=O | [CH3] + CC(=O)CC([NH])=O | 97.1 |

Proton affinity

| substituent | molecule | product | proton affinity (kcal/mol) |
| --- | --- | --- | --- |
| 2-furyl | CC(C(=O)O)c1ccco1 | CC(C(O)=[OH+])c1ccco1 | 199.9 |
| phenyl | CC(C(=O)O)c1ccccc1 | CC(C(O)=[OH+])c1ccccc1 | 199.3 |
| carboxy | CC(C(=O)O)C(=O)O | CC(C(=O)O)C(O)=[OH+] | 201.9 |
| bromo | CC(Br)C(=O)O | CC(Br)C(O)=[OH+] | 189.3 |
| allyl | C=CCC(C)C(=O)O | C=CCC(C)C(O)=[OH+] | 200.4 |